Calculated conformers of NC[C@@H]1C[C@@H](/N=C\[C@@H]2CCC[C@H]([N+](=O)[O-])C2)CC[C@H]1OC(F)(F)F (gas phase, atoms numbered as in the SMILES, hydrogens last, ±0.4 kJ/mol):

conformer  shape                                                                                                                                                                                                  ΔE (kJ/mol)
1          H25-N1-C2-C3 51°; N1-C2-C3-C4 -173°; C4-C5-N6-C7 -138°; N6-C7-C8-C9 -147°; C11-C12-N13-O14 120°; C2 on C3 axial; N6 on C5 equatorial; O20 on C19 axial; C7 on C8 equatorial; N13 on C12 equatorial     0.00
2          H25-N1-C2-C3 -111°; N1-C2-C3-C4 61°; C4-C5-N6-C7 -126°; N6-C7-C8-C9 68°; C11-C12-N13-O14 -59°; C2 on C3 equatorial; N6 on C5 axial; O20 on C19 equatorial; C7 on C8 equatorial; N13 on C12 equatorial  2.38
3          H25-N1-C2-C3 -75°; N1-C2-C3-C4 -61°; C4-C5-N6-C7 -86°; N6-C7-C8-C9 106°; C11-C12-N13-O14 -55°; C2 on C3 axial; N6 on C5 equatorial; O20 on C19 axial; C7 on C8 equatorial; N13 on C12 equatorial       2.68
4          H25-N1-C2-C3 -175°; N1-C2-C3-C4 -176°; C4-C5-N6-C7 -122°; N6-C7-C8-C9 66°; C11-C12-N13-O14 -62°; C2 on C3 axial; N6 on C5 equatorial; O20 on C19 axial; C7 on C8 equatorial; N13 on C12 equatorial     4.10
5          H25-N1-C2-C3 -55°; N1-C2-C3-C4 -68°; C4-C5-N6-C7 67°; N6-C7-C8-C9 -124°; C11-C12-N13-O14 -67°; C2 on C3 axial; N6 on C5 equatorial; O20 on C19 axial; C7 on C8 equatorial; N13 on C12 equatorial       12.66